Reaction enthalpies from bond strengths, calculated (gas phase, 298.15 K, bond dissociation enthalpies in kJ/mol, from a machine-learned potential, ±1.9 kJ/mol)

O=[N+]([O-])CC#CCCl + hydrogen, [H][H] → nitromethane, C[N+](=O)[O-] + chloromethylacetylene, C#CCCl
Broken: C-C in O=[N+]([O-])CC#CCCl 504.2, H-H in hydrogen, [H][H] 435.4
Formed: C-H in nitromethane, C[N+](=O)[O-] 422.7, C-H in chloromethylacetylene, C#CCCl 560.1
ΔH = 939.6 - 982.8 = -43.2 kJ/mol